**Conformers of N#Cc1ccc(-c2ccc(C3CCC3)o2)cc1 (computed, gas phase, atoms numbered as in the SMILES, hydrogens last, ±0.1 kcal/mol)**

conformer: shape, ΔE (kcal/mol)
1: C5-C6-C7-C8 0°; C9-C10-C11-C12 -127°, 0.00
2: C5-C6-C7-C8 180°; C9-C10-C11-C12 2°, 0.61
3: C5-C6-C7-C8 1°; C9-C10-C11-C12 10°, 1.23